Deprotonation enthalpies (computed, isolated molecules, 298.15 K, machine-learned potential, ±0.4 kcal/mol)

Cc1cocc1CO

| ion formed | atom | deprotonation enthalpy (kcal/mol) |
| --- | --- | --- |
| Cc1cocc1C[O-] | O | 372.0 |

Cc1cocc1N

| ion formed | atom | deprotonation enthalpy (kcal/mol) |
| --- | --- | --- |
| Cc1cocc1[NH-] | N | 373.6 |